Calculated bond strengths (gas phase, 298.15 K, some bonds left out, machine-learned potential, ±0.6 kcal/mol)

C=CC(OC=CS(C)=O)C(F)F

| bond | radicals formed | bond dissociation enthalpy (kcal/mol) |
| --- | --- | --- |
| C-F | C=CC([CH]F)OC=CS(C)=O + fluorine atom, [F] | 120.3 |
| C-H | C=CC(O[C]=CS(C)=O)C(F)F + hydrogen atom, [H] | 111.8 |
| C-H | [CH]=CC(OC=CS(C)=O)C(F)F + hydrogen atom, [H] | 111.6 |
| C-H | C=[C]C(OC=CS(C)=O)C(F)F + hydrogen atom, [H] | 110.4 |
| C-H | C=CC(OC=[C]S(C)=O)C(F)F + hydrogen atom, [H] | 107.3 |
| C-H | C=CC(OC=CS(C)=O)[C](F)F + hydrogen atom, [H] | 102.9 |
| C-H | [CH2]S(=O)C=COC(C=C)C(F)F + hydrogen atom, [H] | 102.9 |
| C-O | C=CC([O])C(F)F + [CH]=CS(C)=O | 101.3 |
| C-C | vinyl radical, [CH]=C + CS(=O)C=CO[CH]C(F)F | 98.9 |
| C-H | C=C[C](OC=CS(C)=O)C(F)F + hydrogen atom, [H] | 85.6 |
| C-C | C=C[CH]OC=CS(C)=O + F[CH]F | 76.1 |
| C-S | [CH]=COC(C=C)C(F)F + C[S]=O | 66.1 |
| C-S | C=CC(OC=C[S]=O)C(F)F + methyl radical, [CH3] | 50.7 |
| C-O | C=C[CH]C(F)F + CS(=O)C=C[O] | 50.6 |

C=CC(OC=CS)S(C)=O

| bond | radicals formed | bond dissociation enthalpy (kcal/mol) |
| --- | --- | --- |
| C-H | [CH]=CC(OC=CS)S(C)=O + hydrogen atom, [H] | 112.5 |
| C-H | C=[C]C(OC=CS)S(C)=O + hydrogen atom, [H] | 110.4 |
| C-H | C=CC(O[C]=CS)S(C)=O + hydrogen atom, [H] | 110.4 |
| C-H | C=CC(OC=[C]S)S(C)=O + hydrogen atom, [H] | 105.4 |
| C-H | [CH2]S(=O)C(C=C)OC=CS + hydrogen atom, [H] | 102.0 |
| C-C | vinyl radical, [CH]=C + CS(=O)[CH]OC=CS | 100.2 |
| C-S | [CH]=COC(C=C)S(C)=O + sulfanyl radical, [SH] | 89.6 |
| C-H | C=C[C](OC=CS)S(C)=O + hydrogen atom, [H] | 86.5 |
| S-H | C=CC(OC=C[S])S(C)=O + hydrogen atom, [H] | 77.4 |
| C-S | C=CC(OC=CS)[S]=O + methyl radical, [CH3] | 56.6 |
| C-O | C=C[CH]S(C)=O + [O]C=CS | 38.9 |
| C-S | C=C[CH]OC=CS + C[S]=O | 36.9 |

C=CC(OC=CS)c1ccc(F)cc1

| bond | radicals formed | bond dissociation enthalpy (kcal/mol) |
| --- | --- | --- |
| C-F | C=CC(OC=CS)c1cc[c]cc1 + fluorine atom, [F] | 126.1 |
| C-H | C=CC(OC=CS)c1c[c]c(F)cc1 + hydrogen atom, [H] | 114.9 |
| C-H | C=CC(OC=CS)c1[c]cc(F)cc1 + hydrogen atom, [H] | 112.8 |
| C-H | [CH]=CC(OC=CS)c1ccc(F)cc1 + hydrogen atom, [H] | 111.2 |
| C-H | C=[C]C(OC=CS)c1ccc(F)cc1 + hydrogen atom, [H] | 109.2 |
| C-H | C=CC(O[C]=CS)c1ccc(F)cc1 + hydrogen atom, [H] | 108.8 |
| C-H | C=CC(OC=[C]S)c1ccc(F)cc1 + hydrogen atom, [H] | 104.1 |
| C-O | C=CC([O])c1ccc(F)cc1 + [CH]=CS | 101.6 |
| C-S | [CH]=COC(C=C)c1ccc(F)cc1 + sulfanyl radical, [SH] | 87.3 |
| C-C | C=C[CH]OC=CS + Fc1cc[c]cc1 | 86.8 |
| C-C | vinyl radical, [CH]=C + Fc1ccc([CH]OC=CS)cc1 | 86.2 |
| C-H | C=C[C](OC=CS)c1ccc(F)cc1 + hydrogen atom, [H] | 78.9 |
| S-H | C=CC(OC=C[S])c1ccc(F)cc1 + hydrogen atom, [H] | 76.3 |
| C-O | C=C[CH]c1ccc(F)cc1 + [O]C=CS | 32.3 |

C=CC(OC=C[SiH3])c1ccc(Cl)cc1

| bond | radicals formed | bond dissociation enthalpy (kcal/mol) |
| --- | --- | --- |
| C-H | C=CC(OC=C[SiH3])c1c[c]c(Cl)cc1 + hydrogen atom, [H] | 114.5 |
| C-H | C=CC(OC=C[SiH3])c1[c]cc(Cl)cc1 + hydrogen atom, [H] | 113.0 |
| C-H | [CH]=CC(OC=C[SiH3])c1ccc(Cl)cc1 + hydrogen atom, [H] | 111.6 |
| C-H | C=[C]C(OC=C[SiH3])c1ccc(Cl)cc1 + hydrogen atom, [H] | 109.7 |
| C-H | C=CC(O[C]=C[SiH3])c1ccc(Cl)cc1 + hydrogen atom, [H] | 107.7 |
| C-H | C=CC(OC=[C][SiH3])c1ccc(Cl)cc1 + hydrogen atom, [H] | 105.1 |
| C-Si | [CH]=COC(C=C)c1ccc(Cl)cc1 + [SiH3] | 101.7 |
| C-O | C=CC([O])c1ccc(Cl)cc1 + [CH]=C[SiH3] | 101.7 |
| C-Cl | C=CC(OC=C[SiH3])c1cc[c]cc1 + chlorine atom, [Cl] | 97.0 |
| Si-H | C=CC(OC=C[SiH2])c1ccc(Cl)cc1 + hydrogen atom, [H] | 91.1 |
| C-C | C=C[CH]OC=C[SiH3] + Clc1cc[c]cc1 | 87.2 |
| C-C | vinyl radical, [CH]=C + [SiH3]C=CO[CH]c1ccc(Cl)cc1 | 86.7 |
| C-H | C=C[C](OC=C[SiH3])c1ccc(Cl)cc1 + hydrogen atom, [H] | 80.2 |
| C-O | C=C[CH]c1ccc(Cl)cc1 + [O]C=C[SiH3] | 44.9 |

C=CC(OC=C[SiH3])c1ccco1

| bond | radicals formed | bond dissociation enthalpy (kcal/mol) |
| --- | --- | --- |
| C-H | C=CC(OC=C[SiH3])c1[c]cco1 + hydrogen atom, [H] | 120.6 |
| C-H | C=CC(OC=C[SiH3])c1cc[c]o1 + hydrogen atom, [H] | 120.0 |
| C-H | C=CC(OC=C[SiH3])c1c[c]co1 + hydrogen atom, [H] | 119.9 |
| C-H | [CH]=CC(OC=C[SiH3])c1ccco1 + hydrogen atom, [H] | 111.8 |
| C-H | C=[C]C(OC=C[SiH3])c1ccco1 + hydrogen atom, [H] | 110.0 |
| C-H | C=CC(O[C]=C[SiH3])c1ccco1 + hydrogen atom, [H] | 108.0 |
| C-H | C=CC(OC=[C][SiH3])c1ccco1 + hydrogen atom, [H] | 105.1 |
| C-Si | [CH]=COC(C=C)c1ccco1 + [SiH3] | 102.4 |
| C-O | C=CC([O])c1ccco1 + [CH]=C[SiH3] | 101.2 |
| C-C | C=C[CH]OC=C[SiH3] + [c]1ccco1 | 93.8 |
| Si-H | C=CC(OC=C[SiH2])c1ccco1 + hydrogen atom, [H] | 90.6 |
| C-C | vinyl radical, [CH]=C + [SiH3]C=CO[CH]c1ccco1 | 85.4 |
| C-H | C=C[C](OC=C[SiH3])c1ccco1 + hydrogen atom, [H] | 74.7 |
| C-O | C=C[CH]c1ccco1 + [O]C=C[SiH3] | 40.6 |

C=CC(OC=Cc1ccc(Cl)cc1)OC(F)(F)F

| bond | radicals formed | bond dissociation enthalpy (kcal/mol) |
| --- | --- | --- |
| C-F | C=CC(OC=Cc1ccc(Cl)cc1)O[C](F)F + fluorine atom, [F] | 128.1 |
| C-C | [CH]=COC(C=C)OC(F)(F)F + Clc1cc[c]cc1 | 119.6 |
| C-H | C=CC(OC=Cc1c[c]c(Cl)cc1)OC(F)(F)F + hydrogen atom, [H] | 114.4 |
| C-H | C=CC(OC=Cc1[c]cc(Cl)cc1)OC(F)(F)F + hydrogen atom, [H] | 113.0 |
| C-H | [CH]=CC(OC=Cc1ccc(Cl)cc1)OC(F)(F)F + hydrogen atom, [H] | 112.2 |
| C-H | C=[C]C(OC=Cc1ccc(Cl)cc1)OC(F)(F)F + hydrogen atom, [H] | 111.3 |
| C-H | C=CC(O[C]=Cc1ccc(Cl)cc1)OC(F)(F)F + hydrogen atom, [H] | 110.3 |
| C-H | C=CC(OC=[C]c1ccc(Cl)cc1)OC(F)(F)F + hydrogen atom, [H] | 105.6 |
| C-C | vinyl radical, [CH]=C + FC(F)(F)O[CH]OC=Cc1ccc(Cl)cc1 | 102.3 |
| C-O | C=CC([O])OC=Cc1ccc(Cl)cc1 + F[C](F)F | 101.8 |
| C-O | C=CC([O])OC(F)(F)F + [CH]=Cc1ccc(Cl)cc1 | 99.3 |
| C-Cl | C=CC(OC=Cc1cc[c]cc1)OC(F)(F)F + chlorine atom, [Cl] | 97.5 |
| C-H | C=C[C](OC=Cc1ccc(Cl)cc1)OC(F)(F)F + hydrogen atom, [H] | 87.1 |
| C-O | C=C[CH]OC=Cc1ccc(Cl)cc1 + [O]C(F)(F)F | 84.9 |
| C-O | C=C[CH]OC(F)(F)F + [O]C=Cc1ccc(Cl)cc1 | 44.8 |

C=CC(OC=Cc1ccc(N)cc1)C(C)(C)C

| bond | radicals formed | bond dissociation enthalpy (kcal/mol) |
| --- | --- | --- |
| C-C | [CH]=COC(C=C)C(C)(C)C + Nc1cc[c]cc1 | 119.0 |
| C-H | C=CC(OC=Cc1c[c]c(N)cc1)C(C)(C)C + hydrogen atom, [H] | 112.8 |
| C-H | [CH]=CC(OC=Cc1ccc(N)cc1)C(C)(C)C + hydrogen atom, [H] | 112.5 |
| C-H | C=CC(OC=Cc1[c]cc(N)cc1)C(C)(C)C + hydrogen atom, [H] | 112.5 |
| C-H | C=CC(O[C]=Cc1ccc(N)cc1)C(C)(C)C + hydrogen atom, [H] | 108.8 |
| C-H | C=[C]C(OC=Cc1ccc(N)cc1)C(C)(C)C + hydrogen atom, [H] | 108.0 |
| C-H | C=CC(OC=[C]c1ccc(N)cc1)C(C)(C)C + hydrogen atom, [H] | 104.6 |
| C-N | C=CC(OC=Cc1cc[c]cc1)C(C)(C)C + amino radical, [NH2] | 104.1 |
| C-H | [CH2]C(C)(C)C(C=C)OC=Cc1ccc(N)cc1 + hydrogen atom, [H] | 102.1 |
| C-O | C=CC([O])C(C)(C)C + [CH]=Cc1ccc(N)cc1 | 101.4 |
| C-C | vinyl radical, [CH]=C + CC(C)(C)[CH]OC=Cc1ccc(N)cc1 | 97.7 |
| C-C | C=CC(OC=Cc1ccc(N)cc1)[C](C)C + methyl radical, [CH3] | 88.1 |
| N-H | C=CC(OC=Cc1ccc([NH])cc1)C(C)(C)C + hydrogen atom, [H] | 87.7 |
| C-H | C=C[C](OC=Cc1ccc(N)cc1)C(C)(C)C + hydrogen atom, [H] | 83.9 |
| C-C | C=C[CH]OC=Cc1ccc(N)cc1 + tert-butyl radical, C[C](C)C | 70.6 |
| C-O | C=C[CH]C(C)(C)C + Nc1ccc(C=C[O])cc1 | 41.7 |

C=CC(OC=Cc1ccc(OC)cc1)C1CCC1

| bond | radicals formed | bond dissociation enthalpy (kcal/mol) |
| --- | --- | --- |
| C-C | [CH]=COC(C=C)C1CCC1 + COc1cc[c]cc1 | 118.9 |
| C-H | [CH]=CC(OC=Cc1ccc(OC)cc1)C1CCC1 + hydrogen atom, [H] | 112.4 |
| C-H | C=CC(OC=Cc1c[c]c(OC)cc1)C1CCC1 + hydrogen atom, [H] | 112.2 |
| C-H | C=CC(OC=Cc1[c]cc(OC)cc1)C1CCC1 + hydrogen atom, [H] | 111.9 |
| C-H | C=[C]C(OC=Cc1ccc(OC)cc1)C1CCC1 + hydrogen atom, [H] | 108.9 |
| C-H | C=CC(O[C]=Cc1ccc(OC)cc1)C1CCC1 + hydrogen atom, [H] | 108.8 |
| C-H | C=CC(OC=[C]c1ccc(OC)cc1)C1CCC1 + hydrogen atom, [H] | 105.9 |
| C-O | C=CC(OC=Cc1cc[c]cc1)C1CCC1 + methoxy radical, C[O] | 101.8 |
| C-O | C=CC([O])C1CCC1 + [CH]=Cc1ccc(OC)cc1 | 101.1 |
| C-H | C=CC(OC=Cc1ccc(OC)cc1)C1[CH]CC1 + hydrogen atom, [H] | 100.3 |
| C-H | C=CC(OC=Cc1ccc(OC)cc1)[C]1CCC1 + hydrogen atom, [H] | 99.9 |
| C-H | C=CC(OC=Cc1ccc(OC)cc1)C1C[CH]C1 + hydrogen atom, [H] | 99.8 |
| C-H | [CH2]Oc1ccc(C=COC(C=C)C2CCC2)cc1 + hydrogen atom, [H] | 97.3 |
| C-C | vinyl radical, [CH]=C + COc1ccc(C=CO[CH]C2CCC2)cc1 | 97.1 |
| C-H | C=C[C](OC=Cc1ccc(OC)cc1)C1CCC1 + hydrogen atom, [H] | 82.8 |
| C-C | C=C[CH]OC=Cc1ccc(OC)cc1 + [CH]1CCC1 | 76.1 |
| C-O | C=CC(OC=Cc1ccc([O])cc1)C1CCC1 + methyl radical, [CH3] | 59.9 |
| C-O | C=C[CH]C1CCC1 + COc1ccc(C=C[O])cc1 | 42.9 |